Distorted molecules, computed positions (Å), relaxed positions (Å), forces (kJ/mol/Å, ±0.9) and work on the way back, half of force times distance (kJ/mol). Atoms in the order of the SMILES, hydrogens last

**C=C[C@@H](OC(F)(F)F)[S@@](C)=O**

atom x y z x0 y0 z0 Fx Fy Fz work
C1 1.486 1.111 -1.325 1.492 1.061 -1.284 62.6 -178.6 342.9 11.7
C2 0.387 0.411 -1.550 0.365 0.362 -1.400 277.2 -258.4 652.2 52.2
C3 -0.114 -0.629 -0.482 -0.137 -0.587 -0.374 90.0 497.6 266.2 23.8
O4 0.642 -0.576 0.895 0.670 -0.574 0.799 -173.8 355.3 -406.6 17.4
C5 1.109 -1.684 1.183 1.069 -1.781 1.245 -215.4 -524.8 667.2 50.4
F6 1.790 -1.685 2.306 1.782 -1.594 2.337 158.4 188.0 131.7 10.0
F7 0.095 -2.622 1.633 0.042 -2.580 1.534 -99.4 91.1 -92.5 9.1
F8 1.734 -2.419 0.419 1.819 -2.424 0.348 291.2 -154.6 -500.3 30.5
S9 -1.833 -0.229 0.115 -1.876 -0.189 0.135 -261.6 74.3 -321.8 3.9
C10 -1.611 1.452 0.837 -1.543 1.464 0.742 546.1 -102.1 -378.3 35.9
O11 -2.659 0.017 -1.272 -2.624 -0.053 -1.136 232.8 -60.2 348.4 29.9
H12 2.159 0.991 -0.297 2.129 0.966 -0.417 -176.3 19.5 -310.7 21.0
H13 1.720 1.720 -2.095 1.800 1.736 -2.068 134.4 236.1 -172.4 4.9
H14 -0.459 0.441 -2.025 -0.277 0.459 -2.265 -374.1 113.5 -446.5 20.6
H15 -0.112 -1.567 -0.852 -0.223 -1.596 -0.783 -14.3 -314.6 -84.6 2.4
H16 -2.451 1.881 1.158 -2.490 1.842 1.121 -320.8 101.3 152.1 1.5
H17 -1.213 2.064 -0.056 -1.185 2.081 -0.079 -82.3 -75.3 108.8 -3.0
H18 -0.720 1.425 1.480 -0.811 1.408 1.545 -74.9 -8.1 44.3 4.9

Sum of the work: 327.2 kJ/mol. Energy above the relaxed shape: 358.4 kJ/mol

**CS(=O)(=O)[C@@H]1C=CCC[C@@H]1CCl**

atom x y z x0 y0 z0 Fx Fy Fz work
C1 0.909 2.969 0.062 0.935 2.946 0.016 130.1 3.7 -285.4 8.2
S2 1.172 1.307 -0.640 1.139 1.307 -0.617 -317.9 65.4 49.9 5.8
O3 2.099 0.615 0.151 2.132 0.647 0.182 163.5 -71.2 138.3 3.7
O4 1.383 1.368 -2.038 1.334 1.418 -2.036 27.2 63.1 -126.4 0.8
C5 -0.502 0.531 -0.395 -0.475 0.535 -0.354 150.7 32.5 122.5 4.6
C6 -0.955 0.756 1.017 -0.971 0.775 1.043 -87.9 18.5 90.1 2.1
C7 -1.048 -0.242 1.933 -1.054 -0.188 1.963 -29.3 230.1 82.1 7.5
C8 -0.627 -1.615 1.781 -0.648 -1.610 1.730 -108.2 -223.3 -238.3 6.7
C9 0.165 -1.733 0.359 0.139 -1.786 0.438 -131.7 -216.6 307.3 19.6
C10 -0.473 -0.936 -0.717 -0.476 -0.969 -0.695 -183.5 -92.8 72.4 2.6
C11 0.114 -1.285 -2.013 0.152 -1.278 -2.046 4.4 98.7 -310.4 5.6
Cl12 -0.359 -2.959 -2.578 -0.308 -2.927 -2.569 28.8 74.3 36.1 2.1
H13 0.879 2.922 1.107 0.828 2.912 1.095 -36.2 -10.1 130.6 0.2
H14 0.069 3.483 -0.463 0.081 3.416 -0.464 59.8 -49.5 60.4 2.0
H15 1.881 3.435 -0.252 1.850 3.464 -0.262 -85.2 -6.0 30.8 1.1
H16 -1.138 1.042 -1.055 -1.105 1.068 -1.071 -74.9 81.7 -105.9 0.7
H17 -1.367 1.773 1.293 -1.307 1.774 1.285 62.0 -124.1 -37.8 1.9
H18 -1.430 0.028 2.929 -1.464 0.061 2.934 0.4 4.2 -47.5 -0.1
H19 -1.629 -2.289 1.719 -1.553 -2.226 1.710 211.4 125.8 17.4 11.9
H20 -0.056 -1.991 2.647 -0.063 -1.963 2.580 -10.5 18.1 -52.5 2.0
H21 0.107 -2.814 0.111 0.152 -2.837 0.149 34.3 67.2 -8.1 -0.2
H22 1.168 -1.457 0.593 1.170 -1.467 0.584 74.2 21.9 -29.0 0.1
H23 -1.563 -1.256 -0.770 -1.537 -1.227 -0.769 96.8 39.6 10.9 1.8
H24 -0.289 -0.563 -2.808 -0.190 -0.599 -2.820 58.8 -115.3 88.7 4.5
H25 1.208 -1.189 -2.044 1.237 -1.252 -2.010 -37.0 -36.0 3.6 0.7

Sum of the work: 95.9 kJ/mol. Energy above the relaxed shape: 98.9 kJ/mol

**P/C=C\Oc1ccccc1**

atom x y z x0 y0 z0 Fx Fy Fz work
P1 -3.677 -1.564 -0.156 -3.682 -1.533 -0.133 -16.7 12.6 35.1 0.6
C2 -2.050 -2.300 0.098 -2.056 -2.299 0.118 -89.9 -86.6 -21.0 0.0
C3 -0.966 -1.636 0.414 -0.946 -1.633 0.431 155.7 108.1 74.9 2.4
O4 -0.965 -0.247 0.612 -0.958 -0.272 0.569 -2.5 -154.1 -56.4 3.1
C5 0.222 0.382 0.337 0.215 0.397 0.314 -56.3 -12.4 -18.8 0.3
C6 1.156 -0.027 -0.602 1.138 -0.051 -0.623 -176.0 -263.4 -126.0 6.1
C7 2.249 0.700 -0.887 2.290 0.699 -0.850 312.8 170.2 -26.6 5.8
C8 2.516 1.893 -0.175 2.508 1.885 -0.161 -98.8 -37.9 43.2 0.8
C9 1.578 2.297 0.776 1.565 2.325 0.765 -16.1 73.1 4.4 1.1
C10 0.400 1.554 0.985 0.418 1.584 1.007 107.9 177.0 126.3 5.0
H11 -3.996 -2.269 -1.321 -4.017 -2.245 -1.306 -3.5 -7.1 -27.2 -0.3
H12 -3.235 -0.398 -0.799 -3.244 -0.382 -0.820 -2.8 10.0 -12.4 0.2
H13 -1.994 -3.391 0.112 -1.999 -3.378 0.122 6.5 35.5 -6.4 0.2
H14 -0.004 -2.116 0.640 0.002 -2.112 0.642 -42.5 22.2 -12.1 -0.1
H15 0.919 -0.934 -1.214 0.953 -0.957 -1.181 32.9 77.3 68.5 0.8
H16 3.052 0.396 -1.607 3.010 0.355 -1.579 -118.6 -1.6 52.2 3.3
H17 3.390 2.501 -0.323 3.401 2.464 -0.345 23.2 -9.5 -23.6 0.6
H18 1.712 3.250 1.341 1.726 3.247 1.305 -4.8 -93.7 -51.0 1.0
H19 -0.292 1.903 1.744 -0.323 1.904 1.725 -10.5 -19.6 -23.2 0.4

Sum of the work: 31.4 kJ/mol. Energy above the relaxed shape: 31.1 kJ/mol